## Bond dissociation enthalpy by substituent (calculated, isolated molecules, 298.15 K, from a machine-learned potential, ±0.5 kcal/mol)

substituent: molecule | product | bond dissociation enthalpy (kcal/mol)
H: N=CCC(F)(F)F | N=C[CH]C(F)(F)F + [H] | 92.7
trifluoromethyl: N=C(CC(F)(F)F)C(F)(F)F | N=C([CH]C(F)(F)F)C(F)(F)F + [H] | 95.9
bromo: N=C(Br)CC(F)(F)F | N=C(Br)[CH]C(F)(F)F + [H] | 96.1
amino: N=C(N)CC(F)(F)F | N=C(N)[CH]C(F)(F)F + [H] | 96.6
methoxy: COC(=N)CC(F)(F)F | COC(=N)[CH]C(F)(F)F + [H] | 97.3